Computed forces (±0.009 eV/Å), one bond to hydrogen stretched or pressed. Atoms in the order of the SMILES, hydrogens last

| molecule | bond | relaxed length (Å) | length (Å) | force on H, away from its neighbour (eV/Å) | energy above the relaxed shape (eV) |
| --- | --- | --- | --- | --- | --- |
| CC(C)[C@@H]1C=CCC[C@@H]1C | C8–H24 | 1.09 | 0.95 | 6.29 | 0.36 |
| CP(C)[C@@H](N)C(=O)NCBr | C4–H17 | 1.09 | 1.42 | -4.18 | 0.94 |
| CC(=O)CN(C=O)CCc1ccccc1 | C1–H16 | 1.09 | 1.31 | -3.94 | 0.53 |
| CP(C)CC#Cc1cccs1 | C10–H22 | 1.08 | 1.40 | -4.94 | 1.07 |
| CS[C@@H](CO)COC(C)=O | C4–H16 | 1.08 | 1.42 | -4.47 | 0.99 |
| CS(=O)(=O)O[C@@H]1CCC[C@H](C(=O)O)C1 | C7–H19 | 1.09 | 1.20 | -2.59 | 0.16 |